Computed geometry and vibrations (gas phase, Å, at the energy minimum)

**CC[C@@]1(NC(C)=O)C[C@@H]1NC(=O)c1ccnc(OC)n1, C13H18N4O3**

Frequencies (harmonic, cm-1): 18, 34, 41, 55, 56, 83, 88, 99, 104, 124, 160, 165, 183, 203, 234, 236, 254, 261, 306, 332, 364, 390, 421, 448, 468, 516, 530, 565, 582, 586, 628, 635, 652, 674, 708, 759, 796, 798, 816, 830, 858, 880, 914, 933, 958, 983, 1008, 1011, 1012, 1030, 1060, 1061, 1071, 1092, 1098, 1106, 1116, 1135, 1160, 1187, 1210, 1233, 1240, 1275, 1278, 1296, 1317, 1358, 1366, 1375, 1404, 1418, 1425, 1429, 1476, 1481, 1490, 1492, 1498, 1499, 1504, 1508, 1513, 1513, 1533, 1571, 1621, 1631, 1735, 1747, 3038, 3041, 3056, 3062, 3082, 3118, 3121, 3143, 3144, 3144, 3148, 3155, 3176, 3185, 3243, 3252, 3578, 3598
Zero-point energy: 817 kJ/mol
Entropy at 298.15 K (vibrations below 60 cm^-1 counted as 60): 619.9 J/(mol K)
Rotational constants (GHz): 0.638, 0.162, 0.159

38
CC[C@@]1(NC(C)=O)C[C@@H]1NC(=O)c1ccnc(OC)n1 C13H18N4O3
C -1.73 -1.74 3.43
C -2.11 -0.27 3.25
C -1.60 0.31 1.96
N -2.05 -0.32 0.76
C -3.28 -0.07 0.24
C -3.65 -0.91 -0.97
O -4.04 0.77 0.69
C -1.34 1.79 1.88
C -0.18 0.83 1.94
N 0.62 0.69 0.77
C 0.97 -0.50 0.25
O 0.59 -1.59 0.65
C 1.88 -0.39 -0.95
C 2.32 -1.55 -1.58
C 3.14 -1.37 -2.68
N 3.49 -0.16 -3.13
C 3.00 0.88 -2.44
O 3.31 2.11 -2.82
C 4.16 2.23 -3.97
N 2.21 0.83 -1.37
H -2.16 -2.35 2.64
H -2.09 -2.12 4.38
H -0.65 -1.86 3.39
H -1.72 0.32 4.08
H -3.20 -0.15 3.27
H -1.52 -1.12 0.44
H -2.87 -1.62 -1.24
H -3.84 -0.24 -1.80
H -4.57 -1.44 -0.75
H -1.53 2.26 0.93
H -1.56 2.38 2.76
H 0.36 0.74 2.87
H 1.01 1.50 0.31
H 2.03 -2.52 -1.21
H 3.53 -2.21 -3.23
H 3.69 1.79 -4.84
H 5.11 1.75 -3.79
H 4.29 3.30 -4.11

**CC[C@@]1(NC(C)=O)CCN[C@@H]1SC, C9H18N2OS**

Frequencies (harmonic, cm-1): 40, 53, 71, 90, 102, 123, 146, 171, 182, 195, 234, 248, 277, 309, 343, 357, 401, 459, 484, 528, 541, 567, 665, 676, 726, 744, 781, 807, 836, 896, 947, 954, 968, 978, 995, 1010, 1016, 1035, 1059, 1060, 1094, 1140, 1143, 1181, 1204, 1239, 1242, 1285, 1300, 1316, 1327, 1342, 1351, 1373, 1382, 1405, 1420, 1454, 1471, 1481, 1488, 1494, 1494, 1504, 1505, 1511, 1541, 1542, 1734, 3003, 3036, 3041, 3044, 3045, 3055, 3067, 3087, 3098, 3115, 3124, 3138, 3140, 3146, 3146, 3152, 3555, 3588
Zero-point energy: 709 kJ/mol
Entropy at 298.15 K (vibrations below 60 cm^-1 counted as 60): 513.4 J/(mol K)
Rotational constants (GHz): 0.867, 0.587, 0.496

31
CC[C@@]1(NC(C)=O)CCN[C@@H]1SC C9H18N2OS
C 1.36 1.10 -2.17
C 0.82 1.55 -0.82
C 0.03 0.47 -0.06
N 0.77 -0.78 -0.01
C 1.96 -0.91 0.63
C 2.57 -2.29 0.55
O 2.50 0.00 1.23
C -0.37 0.98 1.33
C -1.60 1.82 1.05
N -2.30 1.02 0.04
C -1.35 0.27 -0.77
S -1.92 -1.45 -1.05
C -2.29 -1.96 0.63
H 0.58 0.74 -2.83
H 2.09 0.30 -2.04
H 1.86 1.93 -2.67
H 0.17 2.41 -0.95
H 1.65 1.86 -0.18
H 0.38 -1.56 -0.52
H 2.63 -2.69 1.56
H 2.01 -2.98 -0.08
H 3.59 -2.20 0.17
H 0.44 1.53 1.80
H -0.63 0.13 1.96
H -2.23 1.95 1.93
H -1.32 2.81 0.68
H -2.97 1.52 -0.51
H -1.29 0.65 -1.79
H -2.89 -1.19 1.11
H -1.39 -2.14 1.21
H -2.87 -2.88 0.56